Reaction energies (calculated, gas phase, 298.15 K, machine-learned potential, ±0.03 eV)

reaction,ΔH (eV)
C=CC=C(SC)C(=O)S + C=C (ethylene) ⇌ CSC1(C(=O)S)C=CCCC1,-1.647
C=CC=C(SC)C(=O)S + [H][H] (hydrogen) ⇌ C=CCC(SC)C(=O)S,-0.957
O=C1C=CC(=O)C(c2ccc(C(F)(F)F)cc2)=C1 + O (water) ⇌ O=C1C=CC(=O)C(O)(c2ccc(C(F)(F)F)cc2)C1,-0.235
O=C1C=CC(=O)C(c2ccc(C(F)(F)F)cc2)=C1 + O[N+](=O)[O-] (nitric acid) ⇌ O=C1C=CC(=O)C(c2ccc(C(F)(F)F)c([N+](=O)[O-])c2)=C1 + O (water),-0.921
CN(C)c1cccc(-c2ccccc2)c1 + ClCl (chlorine) ⇌ CN(CCl)c1cccc(-c2ccccc2)c1 + Cl (hydrogen chloride),-1.455
CN(C)c1cccc(-c2ccccc2)c1 + O[N+](=O)[O-] (nitric acid) ⇌ CN(C)c1cccc(-c2cccc([N+](=O)[O-])c2)c1 + O (water),-1.352
CSCC(C)OC(=O)CCCO + ClCl (chlorine) ⇌ CSCC(C)OC(=O)CCC(O)Cl + Cl (hydrogen chloride),-1.434
CSCC(C)OC(=O)CCCO + O (water) ⇌ CSCC(C)O + O=C(O)CCCO,0.152
O=P(O)(O)OC(CO)CO + C (methane) ⇌ CC(CO)OP(=O)(O)O + CO (methanol),0.464
O=P(O)(O)OC(CO)CO + C (methane) ⇌ CCO (ethanol) + O=P(O)(O)OCCO,0.505